## Proton affinities, computed (gas phase, 298.15 K, ±1.8 kJ/mol)

### N#CNC(N)=S

| ion formed | atom | proton affinity (kJ/mol) |
| --- | --- | --- |
| N#CNC(N)=[SH+] | S | 824 |
| [NH+]#CNC(N)=S | N | 788 |

### N#Cc1ccc(NC(=S)NCF)cc1

| ion formed | atom | proton affinity (kJ/mol) |
| --- | --- | --- |
| N#Cc1ccc(NC(=[SH+])NCF)cc1 | S | 888 |
| [NH+]#Cc1ccc(NC(=S)NCF)cc1 | N | 835 |

### NC(=S)NBr

| ion formed | atom | proton affinity (kJ/mol) |
| --- | --- | --- |
| NC(=[SH+])NBr | S | 877 |

### NC(=S)NC(=O)O

| ion formed | atom | proton affinity (kJ/mol) |
| --- | --- | --- |
| NC(=[SH+])NC(=O)O | S | 870 |
| NC(=S)NC(O)=[OH+] | O | 835 |

### NC(=S)NC(F)(F)F

| ion formed | atom | proton affinity (kJ/mol) |
| --- | --- | --- |
| NC(=[SH+])NC(F)(F)F | S | 854 |

### NC(=S)NC1CC1

| ion formed | atom | proton affinity (kJ/mol) |
| --- | --- | --- |
| NC(=[SH+])NC1CC1 | S | 922 |

### NC(=S)NC1CCC1

| ion formed | atom | proton affinity (kJ/mol) |
| --- | --- | --- |
| NC(=[SH+])NC1CCC1 | S | 929 |

### NC(=S)NC1CO1

| ion formed | atom | proton affinity (kJ/mol) |
| --- | --- | --- |
| NC(=[SH+])NC1CO1 | S | 906 |